**Effects of one substituent (computed, gas phase, 298.15 K, ±2 kJ/mol)**

Bond dissociation enthalpy

substituent: molecule | product | bond dissociation enthalpy (kJ/mol)
cyclopropyl: CCC(NC(=O)c1ccccc1)C1CC1 | CCC(NC(=O)c1[c]cccc1)C1CC1 + [H] | 462
vinyl: C=CC(CC)NC(=O)c1ccccc1 | C=CC(CC)NC(=O)c1[c]cccc1 + [H] | 462
chloro: CCC(Cl)NC(=O)c1ccccc1 | CCC(Cl)NC(=O)c1[c]cccc1 + [H] | 463
bromo: CCC(Br)NC(=O)c1ccccc1 | CCC(Br)NC(=O)c1[c]cccc1 + [H] | 463
H: CCCNC(=O)c1ccccc1 | CCCNC(=O)c1[c]cccc1 + [H] | 463
methoxy: CCC(NC(=O)c1ccccc1)OC | CCC(NC(=O)c1[c]cccc1)OC + [H] | 463
fluoro: CCC(F)NC(=O)c1ccccc1 | CCC(F)NC(=O)c1[c]cccc1 + [H] | 463
ethynyl: C#CC(CC)NC(=O)c1ccccc1 | C#CC(CC)NC(=O)c1[c]cccc1 + [H] | 463
trifluoromethyl: CCC(NC(=O)c1ccccc1)C(F)(F)F | CCC(NC(=O)c1[c]cccc1)C(F)(F)F + [H] | 464
aminomethyl: CCC(CN)NC(=O)c1ccccc1 | CCC(CN)NC(=O)c1[c]cccc1 + [H] | 464
nitro: CCC(NC(=O)c1ccccc1)[N+](=O)[O-] | CCC(NC(=O)c1[c]cccc1)[N+](=O)[O-] + [H] | 465
carboxy: CCC(NC(=O)c1ccccc1)C(=O)O | CCC(NC(=O)c1[c]cccc1)C(=O)O + [H] | 465
methylthio: CCC(NC(=O)c1ccccc1)SC | CCC(NC(=O)c1[c]cccc1)SC + [H] | 465
acetoxy: CCC(NC(=O)c1ccccc1)OC(C)=O | CCC(NC(=O)c1[c]cccc1)OC(C)=O + [H] | 465
acetamido: CCC(NC(C)=O)NC(=O)c1ccccc1 | CCC(NC(C)=O)NC(=O)c1[c]cccc1 + [H] | 466
hydroxy: CCC(O)NC(=O)c1ccccc1 | CCC(O)NC(=O)c1[c]cccc1 + [H] | 466
methoxycarbonyl: CCC(NC(=O)c1ccccc1)C(=O)OC | CCC(NC(=O)c1[c]cccc1)C(=O)OC + [H] | 468
mercapto: CCC(S)NC(=O)c1ccccc1 | CCC(S)NC(=O)c1[c]cccc1 + [H] | 470
methylsulfonyl: CCC(NC(=O)c1ccccc1)S(C)(=O)=O | CCC(NC(=O)c1[c]cccc1)S(C)(=O)=O + [H] | 470
acetyl: CCC(NC(=O)c1ccccc1)C(C)=O | CCC(NC(=O)c1[c]cccc1)C(C)=O + [H] | 474

Deprotonation enthalpy

substituent: molecule | product | deprotonation enthalpy (kJ/mol)
methylsulfonyl: COCC(N)CS(C)(=O)=O | COCC([NH-])CS(C)(=O)=O | 1566
nitro: COCC(N)C[N+](=O)[O-] | COCC([NH-])C[N+](=O)[O-] | 1582
hydroxymethyl: COCC(N)CCO | COCC([NH-])CCO | 1584
acetamido: COCC(N)CNC(C)=O | COCC([NH-])CNC(C)=O | 1584
cyano: COCC(N)CC#N | COCC([NH-])CC#N | 1594
hydroxy: COCC(N)CO | COCC([NH-])CO | 1594
acetyl: COCC(N)CC(C)=O | COCC([NH-])CC(C)=O | 1606
formyl: COCC(N)CC=O | COCC([NH-])CC=O | 1611
aminomethyl: COCC(N)CCN | COCC([NH-])CCN | 1612
trifluoromethyl: COCC(N)CC(F)(F)F | COCC([NH-])CC(F)(F)F | 1613
benzyl: COCC(N)CCc1ccccc1 | COCC([NH-])CCc1ccccc1 | 1615
acetoxy: COCC(N)COC(C)=O | COCC([NH-])COC(C)=O | 1617
amino: COCC(N)CN | COCC([NH-])CN | 1621
ethynyl: C#CCC(N)COC | C#CCC([NH-])COC | 1622
methoxycarbonyl: COCC(N)CC(=O)OC | COCC([NH-])CC(=O)OC | 1622
tert-butyl: COCC(N)CC(C)(C)C | COCC([NH-])CC(C)(C)C | 1626
cyclopropyl: COCC(N)CC1CC1 | COCC([NH-])CC1CC1 | 1637
dimethylamino: COCC(N)CN(C)C | COCC([NH-])CN(C)C | 1641
methoxy: COCC(N)COC | COCC([NH-])COC | 1642
H: COCC(C)N | COCC(C)[NH-] | 1649

carboxy: O=C(O)c1cccc2cc(S)[nH]c12 | O=C(O)c1cccc2cc(S)[n-]c12 | 1380
cyano: N#Cc1cccc2cc(S)[nH]c12 | N#Cc1cccc2cc(S)[n-]c12 | 1393
carbamoyl: NC(=O)c1cccc2cc(S)[nH]c12 | NC(=O)c1cccc2cc(S)[n-]c12 | 1393
methylsulfonyl: CS(=O)(=O)c1cccc2cc(S)[nH]c12 | CS(=O)(=O)c1cccc2cc(S)[n-]c12 | 1395
acetamido: CC(=O)Nc1cccc2cc(S)[nH]c12 | CC(=O)Nc1cccc2cc(S)[n-]c12 | 1406
acetoxy: CC(=O)Oc1cccc2cc(S)[nH]c12 | CC(=O)Oc1cccc2cc(S)[n-]c12 | 1408
hydroxy: Oc1cccc2cc(S)[nH]c12 | Oc1cccc2cc(S)[n-]c12 | 1411
nitro: O=[N+]([O-])c1cccc2cc(S)[nH]c12 | O=[N+]([O-])c1cccc2cc(S)[n-]c12 | 1412
trifluoromethyl: FC(F)(F)c1cccc2cc(S)[nH]c12 | FC(F)(F)c1cccc2cc(S)[n-]c12 | 1415
methylthio: CSc1cccc2cc(S)[nH]c12 | CSc1cccc2cc(S)[n-]c12 | 1421
acetyl: CC(=O)c1cccc2cc(S)[nH]c12 | CC(=O)c1cccc2cc(S)[n-]c12 | 1422
phenyl: Sc1cc2cccc(-c3ccccc3)c2[nH]1 | Sc1cc2cccc(-c3ccccc3)c2[n-]1 | 1423
tert-butyl: CC(C)(C)c1cccc2cc(S)[nH]c12 | CC(C)(C)c1cccc2cc(S)[n-]c12 | 1423
mercapto: Sc1cc2cccc(S)c2[nH]1 | Sc1cc2cccc(S)c2[n-]1 | 1423
vinyl: C=Cc1cccc2cc(S)[nH]c12 | C=Cc1cccc2cc(S)[n-]c12 | 1424
amino: Nc1cccc2cc(S)[nH]c12 | Nc1cccc2cc(S)[n-]c12 | 1426
isopropyl: CC(C)c1cccc2cc(S)[nH]c12 | CC(C)c1cccc2cc(S)[n-]c12 | 1426
ethyl: CCc1cccc2cc(S)[nH]c12 | CCc1cccc2cc(S)[n-]c12 | 1431
dimethylamino: CN(C)c1cccc2cc(S)[nH]c12 | CN(C)c1cccc2cc(S)[n-]c12 | 1436
methoxycarbonyl: COC(=O)c1cccc2cc(S)[nH]c12 | COC(=O)c1cccc2cc(S)[n-]c12 | 1442